**Computed acidities of CC(C)C(O)C(C)O (isolated molecules, 298.15 K, ±0.02 eV)**

| ion formed | atom | deprotonation enthalpy (eV) |
| --- | --- | --- |
| CC(C)C([O-])C(C)O | O | 15.593 |
| CC(C)C(O)C(C)[O-] | O | 15.712 |